**Reaction enthalpies from bond strengths (computed, isolated molecules, 298.15 K, bond dissociation enthalpies in kJ/mol, from a machine-learned potential, ±3 kJ/mol)**

CC(C)(C)N1CCOC(C2CC2)C1 + CCl (chloromethane) → C (methane) + CC(C)(C)N1CCOC(Cl)(C2CC2)C1; broken H-C in CC(C)(C)N1CCOC(C2CC2)C1 396, C-Cl in CCl (chloromethane) 350; formed H-C in C (methane) 438, C-Cl in CC(C)(C)N1CCOC(Cl)(C2CC2)C1 351; ΔH 746 - 789 = -43 kJ/mol